Effects of one substituent (computed, isolated molecules, 298.15 K, machine-learned potential, ±0.02 eV)

Bond dissociation enthalpy:

substituent,molecule,product,bond dissociation enthalpy (eV)
mercapto,CN(C)CC(N)CS,CN(C)C[CH]N + [CH2]S,3.271
cyano,CN(C)CC(N)CC#N,CN(C)C[CH]N + [CH2]C#N,3.284
methoxy,COCC(N)CN(C)C,[CH2]OC + CN(C)C[CH]N,3.413
ethyl,CCCC(N)CN(C)C,[CH2]CC + CN(C)C[CH]N,3.503
H,CC(N)CN(C)C,[CH3] + CN(C)C[CH]N,3.555
methylthio,CSCC(N)CN(C)C,[CH2]SC + CN(C)C[CH]N,3.198
dimethylamino,CN(C)CC(N)CN(C)C,[CH2]N(C)C + CN(C)C[CH]N,3.196
fluoro,CN(C)CC(N)CF,CN(C)C[CH]N + [CH2]F,3.629
nitro,CN(C)CC(N)C[N+](=O)[O-],CN(C)C[CH]N + [CH2][N+](=O)[O-],3.590
carboxy,CN(C)CC(N)CC(=O)O,CN(C)C[CH]N + [CH2]C(=O)O,3.485
phenyl,CN(C)CC(N)Cc1ccccc1,CN(C)C[CH]N + [CH2]c1ccccc1,3.029
isopropyl,CC(C)CC(N)CN(C)C,[CH2]C(C)C + CN(C)C[CH]N,3.524

substituent,molecule,product,bond dissociation enthalpy (eV)
acetamido,CC(=O)NC(=O)CCC(N)=O,CC(=O)NC(=O)C[CH]C(N)=O + [H],4.062
amino,NC(=O)CCC(N)=O,NC(=O)[CH]CC(N)=O + [H],4.051
dimethylamino,CN(C)C(=O)CCC(N)=O,CN(C)C(=O)C[CH]C(N)=O + [H],4.160
aminomethyl,NCC(=O)CCC(N)=O,NCC(=O)C[CH]C(N)=O + [H],4.175
4-(trifluoromethyl)phenyl,NC(=O)CCC(=O)c1ccc(C(F)(F)F)cc1,NC(=O)[CH]CC(=O)c1ccc(C(F)(F)F)cc1 + [H],4.114
carbamoyl,NC(=O)CCC(=O)C(N)=O,NC(=O)[CH]CC(=O)C(N)=O + [H],4.113
mercapto,NC(=O)CCC(=O)S,NC(=O)[CH]CC(=O)S + [H],4.147
cyclopropyl,NC(=O)CCC(=O)C1CC1,NC(=O)[CH]CC(=O)C1CC1 + [H],4.156
hydroxy,NC(=O)CCC(=O)O,NC(=O)[CH]CC(=O)O + [H],4.105
silyl,NC(=O)CCC(=O)[SiH3],NC(=O)[CH]CC(=O)[SiH3] + [H],4.104
methyl,CC(=O)CCC(N)=O,CC(=O)C[CH]C(N)=O + [H],4.153
H,NC(=O)CCC=O,NC(=O)[CH]CC=O + [H],4.141

Hydrogenation of the C=C bond with [H][H]:

substituent,molecule,product,reaction enthalpy (eV)
aminomethyl,CC1=CC1CN,CC1CC1CN,-2.229
carboxy,CC1=CC1C(=O)O,CC1CC1C(=O)O,-2.198
methyl,CC1=CC1C,CC1CC1C,-2.222
H,CC1=CC1,CC1CC1,-2.232
methoxymethyl,COCC1C=C1C,COCC1CC1C,-2.212
benzyl,CC1=CC1Cc1ccccc1,CC1CC1Cc1ccccc1,-2.206
formyl,CC1=CC1C=O,CC1CC1C=O,-2.165
cyanomethyl,CC1=CC1CC#N,CC1CC1CC#N,-2.173